## Calculated reaction enthalpies from bond strengths (isolated molecules, 298.15 K, bond dissociation enthalpies in kJ/mol, ±1.9 kJ/mol)

CC(=O)CCCO + S -> OCCCS + CC=O; broken C-C in CC(=O)CCCO 357.3, S-H in S 380.5; formed C-S in OCCCS 313.7, C-H in CC=O 372.9; ΔH 737.8 - 686.6 = 51.2 kJ/mol